Electron affinities of radicals, computed (isolated molecules, 298.15 K, ±0.5 kcal/mol)

radical	anion	electron affinity (kcal/mol)
C=CC(O)CC([S])C=C	C=CC(O)CC([S-])C=C	55.8
C=CC([S])CC(C=C)C(F)F	C=CC([S-])CC(C=C)C(F)F	58.6
C=CC([O])CC(C=C)OC(F)(F)F	C=CC([O-])CC(C=C)OC(F)(F)F	61.2
C=CC([O])CC(C=C)c1ccc(C#N)cc1	C=CC([O-])CC(C=C)c1ccc(C#N)cc1	64.4